Acidities (calculated, isolated molecules, 298.15 K, ±0.02 eV)

**O=C1NC(=O)C(O)N1**

| ion formed | atom | deprotonation enthalpy (eV) |
| --- | --- | --- |
| O=C1[N-]C(=O)C(O)N1 | N | 14.527 |
| O=C1[N-]C(O)C(=O)N1 | N | 14.799 |
| O=C1NC(=O)C([O-])N1 | O | 15.054 |
| O=c1[nH]c(=O)[c-](O)[nH]1 | C | 15.686 |

**C#CC(C)CCl**

| ion formed | atom | deprotonation enthalpy (eV) |
| --- | --- | --- |
| [C-]#CC(C)CCl | C | 16.147 |

**CN(CCN)C(=O)CO**

| ion formed | atom | deprotonation enthalpy (eV) |
| --- | --- | --- |
| CN(CCN)C(=O)C[O-] | O | 15.669 |
| CN(CCN)C(=O)[CH-]O | C | 16.048 |

**C[Si](C)(C)CC=O**

| ion formed | atom | deprotonation enthalpy (eV) |
| --- | --- | --- |
| C[Si](C)(C)[CH-]C=O | C | 15.403 |

**CSCC(O)CCN**

| ion formed | atom | deprotonation enthalpy (eV) |
| --- | --- | --- |
| CSCC([O-])CCN | O | 15.836 |

**CC(=O)CC1=CCC1**

| ion formed | atom | deprotonation enthalpy (eV) |
| --- | --- | --- |
| CC(=O)[CH-]C1=CCC1 | C | 15.279 |
| [CH2-]C(=O)CC1=CCC1 | C | 15.807 |